**Calculated conformers of C=C[C@@H]1[C@H](F)c2cocc2C[C@H]1[C@@](C)(NO)c1nnc(Cl)s1 (isolated molecules, atoms numbered as in the SMILES, hydrogens last, ±0.4 kJ/mol)**

conformer: shape | ΔE (kJ/mol)
- 1: C1-C2-C3-C4 20°; C11-C12-C13-C14 63°; C12-C13-N15-O16 56°; C13-N15-O16-H37 -108°; C12-C13-C17-N18 114° | 0.0
- 2: C1-C2-C3-C4 -116°; C11-C12-C13-C14 -63°; C12-C13-N15-O16 43°; C13-N15-O16-H37 121°; C12-C13-C17-N18 47° | 6.6
- 3: C1-C2-C3-C4 -106°; C11-C12-C13-C14 77°; C12-C13-N15-O16 169°; C13-N15-O16-H37 121°; C12-C13-C17-N18 105° | 6.7
- 4: C1-C2-C3-C4 -120°; C11-C12-C13-C14 -155°; C12-C13-N15-O16 -173°; C13-N15-O16-H37 -125°; C12-C13-C17-N18 -33° | 7.8